Molecules in contact (computed, isolated molecules, best geometry found, against the relaxed molecules far apart, ±0.4 kJ/mol)

pair: binding energy (kJ/mol)
Cl with C#C: 11.9